Enthalpies of homolysis, computed (isolated molecules, 298.15 K, ±0.5 kcal/mol)

**FCC#CCS**

bond: radicals formed, enthalpy of homolysis (kcal/mol)
- C-C: [CH2]F + [C]#CCS, 123.2
- C-C: [C]#CCF + [CH2]S, 117.3
- C-F: fluorine atom ([F]) + [CH2]C#CCS, 97.4
- C-H: F[CH]C#CCS + hydrogen atom ([H]), 88.5
- S-H: FCC#CC[S] + hydrogen atom ([H]), 87.7
- C-H: FCC#C[CH]S + hydrogen atom ([H]), 83.1
- C-S: [CH2]C#CCF + sulfanyl radical ([SH]), 61.5

**N#CCC#CCC#N**

- C-C: [CH2]C#N + [C]#CCC#N, 114.6
- C-C: [C]#N + [CH2]C#CCC#N, 105.2
- C-H: N#C[CH]C#CCC#N + hydrogen atom ([H]), 84.3

**N#CCC#CCC(=O)O**

- C-C: [C]#CCC#N + [CH2]C(=O)O, 119.8
- C-C: [CH2]C#N + [C]#CCC(=O)O, 114.8
- O-H: N#CCC#CCC([O])=O + hydrogen atom ([H]), 110.2
- C-O: N#CCC#CC[C]=O + hydroxyl radical ([OH]), 109.2
- C-C: [C]#N + [CH2]C#CCC(=O)O, 105.8
- C-H: N#CCC#C[CH]C(=O)O + hydrogen atom ([H]), 86.0
- C-H: N#C[CH]C#CCC(=O)O + hydrogen atom ([H]), 83.7
- C-C: [CH2]C#CCC#N + O=[C]O, 79.5

**N#CCC#CCCN**

- C-C: [C]#CCC#N + [CH2]CN, 127.4
- C-C: [CH2]C#N + [C]#CCCN, 113.9
- C-C: [C]#N + [CH2]C#CCCN, 105.7
- N-H: N#CCC#CCC[NH] + hydrogen atom ([H]), 100.3
- C-H: N#CCC#CC[CH]N + hydrogen atom ([H]), 92.4
- C-H: N#CCC#C[CH]CN + hydrogen atom ([H]), 90.5
- C-N: [CH2]CC#CCC#N + amino radical ([NH2]), 87.4
- C-H: N#C[CH]C#CCCN + hydrogen atom ([H]), 83.2
- C-C: [CH2]C#CCC#N + [CH2]N, 72.8